# Isomers (computed, gas phase, 298.15 K, ±0.18 kcal/mol)

## C4H10N2

| isomer | relative enthalpy (kcal/mol) |
| --- | --- |
| CC/C(N)=N\C | 1.7 |
| CC/C(N)=N/C | 0.0 |

## C7H11NO3

| isomer | relative enthalpy (kcal/mol) |
| --- | --- |
| COC[C@H]1C(=O)NC(=O)[C@H]1C | 1.2 |
| COC[C@H]1C(=O)NC(=O)[C@@H]1C | 0.0 |